Relaxed molecules: calculated positions (Å); atoms in the order of the SMILES, hydrogens last

CC(=O)C/C=C/C(=O)COC(F)(F)F:

Angles: C1–C2–O3 123°, C1–C2–C4 116°, O3–C2–C4 122°, C2–C4–C5 113°, C4–C5–C6 124°, C5–C6–C7 120°, C6–C7–O8 124°, C6–C7–C9 119°, O8–C7–C9 117°, C7–C9–O10 110°, C9–O10–C11 115°, O10–C11–F12 108°, O10–C11–F13 112°, O10–C11–F14 112°, F12–C11–F13 108°, F12–C11–F14 108°, F13–C11–F14 107°

C5=C6 E: C4 and C7 on opposite sides

atom	x (Å)	y (Å)	z (Å)
C1	2.739	2.435	2.510
C2	2.388	1.837	1.173
O3	2.545	2.433	0.134
C4	1.822	0.425	1.209
C5	1.344	-0.043	-0.121
C6	0.107	-0.495	-0.348
C7	-0.279	-0.937	-1.705
O8	0.496	-1.009	-2.634
C9	-1.721	-1.324	-1.983
O10	-2.510	-1.206	-0.793
C11	-3.802	-1.527	-0.940
F12	-4.402	-1.364	0.224
F13	-4.419	-0.762	-1.845
F14	-3.971	-2.795	-1.329
H15	1.828	2.578	3.092
H16	3.381	1.760	3.075
H17	3.232	3.391	2.366
H18	1.030	0.374	1.960
H19	2.628	-0.224	1.569
H20	2.040	0.003	-0.950
H21	-0.635	-0.534	0.436
H22	-1.735	-2.352	-2.344
H23	-2.107	-0.665	-2.758

C/C=N/C(=O)CBr:

Angles: C1–C2–N3 122°, C2–N3–C4 118°, N3–C4–O5 124°, N3–C4–C6 114°, O5–C4–C6 122°, C4–C6–Br7 109°

C2=N3 E: C1 and C4 on opposite sides

atom	x (Å)	y (Å)	z (Å)
C1	-1.755	1.453	0.740
C2	-0.443	0.954	0.250
N3	0.005	-0.191	0.574
C4	1.277	-0.548	0.102
O5	2.287	0.060	0.364
C6	1.297	-1.830	-0.693
Br7	0.362	-1.547	-2.373
H8	-1.617	2.400	1.261
H9	-2.415	1.645	-0.107
H10	-2.214	0.728	1.404
H11	0.132	1.606	-0.412
H12	2.316	-2.104	-0.932
H13	0.768	-2.624	-0.178

N#Cc1ccc(CN)o1:

Angles: N1–C2–C3 179°, C2–C3–C4 132°, C2–C3–O9 117°, C4–C3–O9 111°, C3–C4–C5 106°, C4–C5–C6 107°, C5–C6–C7 134°, C5–C6–O9 110°, C7–C6–O9 116°, C6–C7–N8 115°, C3–O9–C6 107°

atom	x (Å)	y (Å)	z (Å)
N1	-0.790	0.570	-4.065
C2	-0.512	0.188	-3.006
C3	-0.155	-0.296	-1.724
C4	0.587	-1.367	-1.335
C5	0.602	-1.329	0.090
C6	-0.132	-0.245	0.460
C7	-0.468	0.367	1.775
N8	0.112	1.685	2.016
O9	-0.604	0.400	-0.642
H10	1.056	-2.080	-1.989
H11	1.091	-2.017	0.757
H12	-1.551	0.454	1.867
H13	-0.133	-0.314	2.555
H14	-0.222	2.340	1.323
H15	1.118	1.644	1.916